Reaction enthalpies from bond strengths, computed (gas phase, 298.15 K, bond dissociation enthalpies in kcal/mol, machine-learned potential, ±0.5 kcal/mol)

CC(CC=O)C1CC1 + C (methane) → CC(C)(CC=O)C1CC1 + [H][H] (hydrogen)
Broken: C-H in CC(CC=O)C1CC1 95.9, C-H in C (methane) 104.7
Formed: C-C in CC(C)(CC=O)C1CC1 84.0, H-H in [H][H] (hydrogen) 104.1
ΔH = 200.6 - 188.1 = 12.5 kcal/mol

CC1CCN(C(N)=O)C(=O)C1 + [H][H] (hydrogen) → NC=O (formamide) + CC1CCNC(=O)C1
Broken: C-N in CC1CCN(C(N)=O)C(=O)C1 100.1, H-H in [H][H] (hydrogen) 104.1
Formed: C-H in NC=O (formamide) 93.8, N-H in CC1CCNC(=O)C1 107.5
ΔH = 204.2 - 201.3 = 2.9 kcal/mol